Bond lengths and angles of CN(C)[C@]12CCC[C@H]1NC[C@H]1C[C@@H](Cl)CC[C@H]1C2, computed (gas phase, atoms numbered as in the SMILES, hydrogens last)

bond: length (Å)
C1-N2: 1.456
N2-C3: 1.456
N2-C4: 1.486
C4-C5: 1.552
C5-C6: 1.527
C6-C7: 1.525
C7-C8: 1.534
C8-N9: 1.458
N9-C10: 1.460
C10-C11: 1.524
C11-C12: 1.530
C12-C13: 1.516
C13-Cl14: 1.799
C13-C15: 1.516
C15-C16: 1.528
C16-C17: 1.531
C17-C18: 1.537
C8-C4: 1.569
C17-C11: 1.535
C18-C4: 1.535

angle: value (degrees)
C1-N2-C3: 107.3
C1-N2-C4: 114.7
C3-N2-C4: 113.8
N2-C4-C5: 113.3
N2-C4-C8: 109.1
N2-C4-C18: 109.4
C5-C4-C8: 104.2
C5-C4-C18: 108.9
C8-C4-C18: 111.9
C4-C5-C6: 106.5
C5-C6-C7: 102.7
C6-C7-C8: 106.0
C7-C8-N9: 109.1
C7-C8-C4: 106.5